**Effects of one substituent, calculated (gas phase, 298.15 K, machine-learned potential, ±2 kJ/mol)**

Bond dissociation enthalpy

| substituent | molecule | product | bond dissociation enthalpy (kJ/mol) |
| --- | --- | --- | --- |
| 2-oxopropyl | CC(=O)CC#CC[N+](=O)[O-] | [C]#CCC(C)=O + [CH2][N+](=O)[O-] | 510 |
| trifluoromethyl | O=[N+]([O-])CC#CC(F)(F)F | [CH2][N+](=O)[O-] + [C]#CC(F)(F)F | 503 |
| cyclobutyl | O=[N+]([O-])CC#CC1CCC1 | [CH2][N+](=O)[O-] + [C]#CC1CCC1 | 505 |
| aminomethyl | NCC#CC[N+](=O)[O-] | [C]#CCN + [CH2][N+](=O)[O-] | 502 |
| 4-chlorophenyl | O=[N+]([O-])CC#Cc1ccc(Cl)cc1 | [CH2][N+](=O)[O-] + [C]#Cc1ccc(Cl)cc1 | 494 |
| methoxymethyl | COCC#CC[N+](=O)[O-] | [C]#CCOC + [CH2][N+](=O)[O-] | 506 |
| hydroxymethyl | O=[N+]([O-])CC#CCO | [CH2][N+](=O)[O-] + [C]#CCO | 504 |
| H | C#CC[N+](=O)[O-] | [C]#C + [CH2][N+](=O)[O-] | 501 |
| 4-pyridyl | O=[N+]([O-])CC#Cc1ccncc1 | [CH2][N+](=O)[O-] + [C]#Cc1ccncc1 | 501 |
| propargyl | C#CCC#CC[N+](=O)[O-] | [C]#CCC#C + [CH2][N+](=O)[O-] | 505 |
| benzyl | O=[N+]([O-])CC#CCc1ccccc1 | [CH2][N+](=O)[O-] + [C]#CCc1ccccc1 | 510 |

Deprotonation enthalpy

| substituent | molecule | product | deprotonation enthalpy (kJ/mol) |
| --- | --- | --- | --- |
| nitro | C#CCNC(=O)OC[N+](=O)[O-] | C#CCNC(=O)O[CH-][N+](=O)[O-] | 1444 |
| formyl | C#CCNC(=O)OCC=O | C#CCNC(=O)O[CH-]C=O | 1449 |
| cyano | C#CCNC(=O)OCC#N | C#CCNC(=O)O[CH-]C#N | 1530 |
| acetyl | C#CCNC(=O)OCC(C)=O | C#CCNC(=O)O[CH-]C(C)=O | 1465 |
| carbamoyl | C#CCNC(=O)OCC(N)=O | C#CCNC(=O)O[CH-]C(N)=O | 1553 |
| carboxy | C#CCNC(=O)OCC(=O)O | C#CCNC(=O)O[CH-]C(=O)O | 1524 |
| methoxycarbonyl | C#CCNC(=O)OCC(=O)OC | C#CCNC(=O)O[CH-]C(=O)OC | 1501 |
| methylsulfonyl | C#CCNC(=O)OCS(C)(=O)=O | C#CCNC(=O)O[CH-]S(C)(=O)=O | 1522 |

Oxime formation with NO

| substituent | molecule | product | reaction enthalpy (kJ/mol) |
| --- | --- | --- | --- |
| dimethylamino | CN(C)C(O)C(=O)CO | CN(C)C(O)C(CO)=NO + O | -24 |
| cyanomethyl | N#CCC(O)C(=O)CO | N#CCC(O)C(CO)=NO + O | -43 |
| allyl | C=CCC(O)C(=O)CO | C=CCC(O)C(CO)=NO + O | -33 |
| benzyl | O=C(CO)C(O)Cc1ccccc1 | OCC(=NO)C(O)Cc1ccccc1 + O | -39 |
| cyclopropyl | O=C(CO)C(O)C1CC1 | OCC(=NO)C(O)C1CC1 + O | -31 |
| isopropyl | CC(C)C(O)C(=O)CO | CC(C)C(O)C(CO)=NO + O | -31 |
| phenyl | O=C(CO)C(O)c1ccccc1 | OCC(=NO)C(O)c1ccccc1 + O | -36 |
| fluoro | O=C(CO)C(O)F | OCC(=NO)C(O)F + O | -42 |
| 2-thienyl | O=C(CO)C(O)c1cccs1 | OCC(=NO)C(O)c1cccs1 + O | -32 |
| cyclobutyl | O=C(CO)C(O)C1CCC1 | OCC(=NO)C(O)C1CCC1 + O | -33 |
| 4-methoxyphenyl | COc1ccc(C(O)C(=O)CO)cc1 | COc1ccc(C(O)C(CO)=NO)cc1 + O | -32 |
| aminomethyl | NCC(O)C(=O)CO | NCC(O)C(CO)=NO + O | -37 |
| acetamido | CC(=O)NC(O)C(=O)CO | CC(=O)NC(O)C(CO)=NO + O | -43 |
| amino | NC(O)C(=O)CO | NC(O)C(CO)=NO + O | -44 |
| methylthio | CSC(O)C(=O)CO | CSC(O)C(CO)=NO + O | -38 |
| dihydroxyboryl | O=C(CO)C(O)B(O)O | OCC(=NO)C(O)B(O)O + O | -19 |
| H | O=C(CO)CO | OCC(CO)=NO + O | -34 |
| 2-hydroxyethyl | O=C(CO)C(O)CCO | OCCC(O)C(CO)=NO + O | -33 |
| bromo | O=C(CO)C(O)Br | OCC(=NO)C(O)Br + O | -38 |
| phenoxy | O=C(CO)C(O)Oc1ccccc1 | OCC(=NO)C(O)Oc1ccccc1 + O | -39 |
| difluoromethyl | O=C(CO)C(O)C(F)F | OCC(=NO)C(O)C(F)F + O | -38 |
| trifluoromethoxy | O=C(CO)C(O)OC(F)(F)F | OCC(=NO)C(O)OC(F)(F)F + O | -45 |
| chloromethyl | O=C(CO)C(O)CCl | OCC(=NO)C(O)CCl + O | -38 |
| hydroxymethyl | O=C(CO)C(O)CO | OCC(=NO)C(O)CO + O | -41 |
| 4-cyanophenyl | N#Cc1ccc(C(O)C(=O)CO)cc1 | N#Cc1ccc(C(O)C(CO)=NO)cc1 + O | -35 |
| fluoromethyl | O=C(CO)C(O)CF | OCC(=NO)C(O)CF + O | -39 |
| mercapto | O=C(CO)C(O)S | OCC(=NO)C(O)S + O | -34 |
| acetoxy | CC(=O)OC(O)C(=O)CO | CC(=O)OC(O)C(CO)=NO + O | -44 |
| 4-pyridyl | O=C(CO)C(O)c1ccncc1 | OCC(=NO)C(O)c1ccncc1 + O | -34 |
| ethynyl | C#CC(O)C(=O)CO | C#CC(O)C(CO)=NO + O | -36 |
| trifluoromethyl | O=C(CO)C(O)C(F)(F)F | OCC(=NO)C(O)C(F)(F)F + O | -41 |
| trimethylsilyl | C[Si](C)(C)C(O)C(=O)CO | C[Si](C)(C)C(O)C(CO)=NO + O | -25 |
| carbamoyl | NC(=O)C(O)C(=O)CO | NC(=O)C(O)C(CO)=NO + O | -34 |
| isopropenyl | C=C(C)C(O)C(=O)CO | C=C(C)C(O)C(CO)=NO + O | -32 |
| 4-(trifluoromethyl)phenyl | O=C(CO)C(O)c1ccc(C(F)(F)F)cc1 | OCC(=NO)C(O)c1ccc(C(F)(F)F)cc1 + O | -34 |
| methyl | CC(O)C(=O)CO | CC(O)C(CO)=NO + O | -31 |
| methylsulfonyl | CS(=O)(=O)C(O)C(=O)CO | CS(=O)(=O)C(O)C(CO)=NO + O | -41 |
| nitro | O=C(CO)C(O)[N+](=O)[O-] | O=[N+]([O-])C(O)C(CO)=NO + O | -45 |
| carboxy | O=C(O)C(O)C(=O)CO | O=C(O)C(O)C(CO)=NO + O | -24 |
| silyl | O=C(CO)C(O)[SiH3] | OCC(=NO)C(O)[SiH3] + O | -30 |